**Proton affinities, computed (gas phase, 298.15 K, ±0.4 kcal/mol)**

**CC(=O)CNCCl**

ion formed: atom | proton affinity (kcal/mol)
CC(=O)C[NH2+]CCl: N | 211.4
CC(=[OH+])CNCCl: O | 202.8

**CN(C)C(Cl)CO**

C[NH+](C)C(Cl)CO: N | 220.0

**C#CC(C)CC(=O)O**

C#CC(C)CC(O)=[OH+]: O | 199.1

**OCCCC(O)CO**

OCCCC([OH2+])CO: O | 216.7
OCC(O)CCC[OH2+]: O | 216.1
OCCCC(O)C[OH2+]: O | 212.2

**CC(=O)CSCBr**

CC(=[OH+])CSCBr: O | 200.4
CC(=O)C[SH+]CBr: S | 194.3